(AlCl3)2 clusters (machine-learned potential, ±0.05 eV), calculated

isomer,shape,neighbours per atom,relative energy (eV)
A,compact,2.0,0.0
B,long,2.0,4.9

Isomer A (Å):
Al (0.22, 1.51, -0.48); Al (1.04, -1.54, -0.42); Cl (1.71, 0.25, -1.62); Cl (-1.29, 2.12, -1.74); Cl (-0.44, -0.28, 0.72); Cl (0.04, -2.87, -1.64); Cl (2.57, -2.15, 0.83); Cl (1.22, 2.84, 0.75)

Neighbours:
Al: 2 with 4 Cl
Cl: 4 with 1 Al, 2 with 2 Al

Isomer B (Å):
8
Al2Cl6
Al      0.039      0.965     -1.559
Al      1.030     -0.963      0.931
Cl      1.657      0.208      2.681
Cl      2.024      0.560     -0.552
Cl      1.960     -2.707      0.286
Cl     -0.005     -1.720      2.892
Cl     -0.934     -0.491     -0.022
Cl     -0.619      2.882     -1.022

Neighbours:
Al: 1 with 3 Cl, 1 with 5 Cl
Cl: 4 with 1 Al, 2 with 2 Al


(CsCl)5 clusters (±0.5 kcal/mol)

isomer	shape	neighbours per atom	relative energy (kcal/mol)
A	compact	3.4	0
B	compact	3.2	2
C	compact	3.2	3
D	compact	3.0	4
E	compact	3.2	4

Isomer A (Å):
atom,x,y,z
Cl,1.266,-5.055,0.274
Cl,-0.106,-2.903,-3.620
Cs,-1.321,0.660,1.553
Cl,-2.832,-0.097,-1.115
Cs,2.593,-3.369,-2.046
Cl,1.251,-0.825,-0.170
Cs,-1.566,-3.249,-0.515
Cl,-1.466,-2.245,2.782
Cs,-0.342,0.192,-3.036
Cs,1.619,-2.887,2.544

Neighbours:
Cl: 4 with 3 Cs, 1 with 5 Cs
Cs: 4 with 3 Cl, 1 with 5 Cl

Isomer B (Å):
10
Cs5Cl5
Cl      3.186     -4.114      0.891
Cs      2.119     -0.960      1.553
Cl     -0.397      1.399      1.773
Cs     -0.720      0.406     -1.276
Cl      2.398     -0.140     -1.732
Cs     -1.537      0.145      4.391
Cs      0.304     -4.761      2.110
Cl     -0.476     -2.739     -0.361
Cs      2.304     -3.315     -2.071
Cl      0.368     -2.316      4.206

Neighbours:
Cl: 4 with 3 Cs, 1 with 4 Cs
Cs: 3 with 3 Cl, 1 with 5 Cl, 1 with 2 Cl

Isomer C (Å):
atom,x,y,z
Cl,2.370,-3.490,-0.647
Cs,1.006,-0.729,-2.095
Cs,-0.380,-2.690,1.189
Cs,4.486,-2.062,1.061
Cl,2.039,-0.094,1.233
Cl,-0.851,1.972,-1.503
Cl,-1.781,-2.353,-1.723
Cl,-2.375,-0.174,2.066
Cs,-3.526,0.189,-0.963
Cs,-0.236,2.182,1.642

Neighbours:
Cl: 4 with 3 Cs, 1 with 4 Cs
Cs: 2 with 4 Cl, 2 with 3 Cl, 1 with 2 Cl


(Li3N)2 clusters (machine-learned potential, ±0.05 eV)

| isomer | shape | neighbours per atom | relative energy (eV) |
| --- | --- | --- | --- |
| A | compact | 2.8 | 0.0 |
| B | long | 2.0 | 0.2 |
| C | long | 2.2 | 0.2 |
| D | compact | 3.0 | 0.4 |
| E | long | 2.8 | 0.5 |
| F | round | 2.8 | 0.7 |

Isomer A (Å):
N (-1.18, 0.12, 0.19); Li (0.14, 0.43, 1.55); Li (-1.00, -1.68, 0.84); Li (-0.03, 1.30, -0.80); N (0.15, -0.49, -0.14); Li (-2.69, 0.82, 0.56); Li (-1.17, -0.81, -1.50); Li (1.66, -1.18, -0.49)

Neighbours:
Li: 4 with 2 N, 2 with 1 N
N: 2 with 5 Li and 1 N

Isomer B (Å):
N (0.37, -1.70, 0.41); Li (1.98, -1.78, -0.26); N (-1.68, 0.63, -0.28); Li (-3.28, 0.72, 0.38); Li (-0.01, -3.01, 1.48); Li (-1.30, 1.94, -1.36); Li (-1.02, -1.10, -0.75); Li (-0.28, 0.03, 0.89)

Neighbours:
Li: 4 with 1 N, 2 with 2 N
N: 2 with 4 Li

Isomer C (Å):
N (-1.12, -1.95, 1.07); Li (-1.57, -0.15, 1.95); N (-1.01, 0.90, 0.56); Li (-1.14, -3.27, -0.10); Li (-0.78, -2.83, 2.56); Li (-0.93, 2.61, 0.24); Li (-1.89, -0.52, -0.20); Li (0.20, -0.51, 0.62)

Neighbours:
Li: 3 with 2 N, 3 with 1 N
N: 1 with 5 Li, 1 with 4 Li


(LiAlO2)3 clusters (machine-learned potential, ±0.5 kcal/mol)

isomer  shape      neighbours per atom  relative energy (kcal/mol)
A       round      2.5                  0
B       flattened  2.7                  1
C       long       2.8                  6
D       long       2.3                  9
E       long       2.3                  11

Isomer A (Å):
Li -1.741 -1.679 0.343
Li 0.824 -0.977 1.633
O 0.946 -0.433 -2.294
O 1.872 -1.495 0.190
O -1.543 0.516 -1.177
Li 0.808 -2.655 -0.798
Al 1.646 -0.125 -0.756
O 0.963 1.211 0.080
O -0.939 -0.421 1.451
Al -0.683 0.764 0.289
Al -0.699 -0.774 -1.934
O -0.959 -2.278 -1.232

Neighbours:
Al: 3 with 3 O
Li: 3 with 2 O
O: 3 with 2 Al, 3 with 1 Al and 2 Li

Isomer B (Å):
O -2.495 -3.543 -1.255
Al -0.971 -3.142 -0.839
O 0.268 -1.936 -0.978
Li 1.855 -0.907 -0.832
Li 3.412 -3.259 -2.794
O 1.767 -4.192 -2.864
Al 1.513 -3.173 -1.397
O 2.949 -2.284 -1.321
O 0.294 -4.428 -0.864
Al 0.361 -5.148 -2.517
Li -2.436 -4.957 -2.401
O -0.998 -5.792 -3.145

Neighbours:
Al: 2 with 3 O, 1 with 4 O
Li: 3 with 2 O
O: 2 with 1 Al and 1 Li, 2 with 2 Al and 1 Li, 1 with 1 Al and 2 Li, 1 with 3 Al

Isomer C (Å):
12
Al3Li3O6
O       1.015      0.696     -2.865
Al     -0.187      0.451      0.415
Al     -0.470      0.375     -2.101
Li      2.856      0.859     -3.228
O       3.417      0.271     -1.603
O      -1.291      0.456      1.640
O       1.496      0.965      0.212
O       0.207     -0.823     -0.990
Al      1.775      0.046     -1.275
Li      3.335      1.189      0.023
Li     -2.476      1.169      0.566
O      -1.389      1.221     -0.995

Neighbours:
Al: 2 with 4 O, 1 with 3 O
Li: 3 with 2 O
O: 3 with 2 Al and 1 Li, 1 with 1 Al and 2 Li, 1 with 1 Al and 1 Li, 1 with 3 Al


(LiAlO2)4 clusters (±0.5 kcal/mol)

| isomer | shape | neighbours per atom | relative energy (kcal/mol) |
| --- | --- | --- | --- |
| A | long | 3.0 | 0 |
| B | long | 3.0 | 10 |
| C | long | 3.1 | 11 |
| D | long | 3.0 | 12 |
| E | long | 3.0 | 13 |
| F | compact | 2.8 | 15 |
| G | compact | 2.9 | 16 |

Isomer A (Å):
atom,x,y,z
Li,-2.665,3.030,0.762
O,-1.400,2.161,1.806
Al,-0.199,1.103,2.488
O,-0.058,0.252,0.863
O,-2.867,1.681,-0.461
Al,-1.672,0.922,0.471
Li,1.536,-3.151,3.253
O,1.202,0.675,3.427
Li,-3.616,0.009,-0.482
O,0.270,-2.281,2.212
Al,-0.932,-1.223,1.531
O,-2.331,-0.794,0.590
O,-1.071,-0.372,3.156
Al,0.544,-1.041,3.546
Li,2.492,-0.130,4.490
O,1.741,-1.801,4.474

Neighbours:
Al: 4 with 4 O
Li: 4 with 2 O
O: 4 with 2 Al and 1 Li, 2 with 3 Al, 2 with 1 Al and 2 Li

Isomer B (Å):
Al 0.227 0.740 0.242
O -0.257 -1.214 3.015
O -0.675 1.214 1.635
O -0.441 -1.206 0.461
Al -1.854 -0.574 -0.428
Al -1.388 -0.298 2.064
Li -2.103 0.547 -2.473
Li 3.210 -0.831 1.452
O 1.753 0.081 0.750
O -2.826 -0.543 1.120
Li 1.140 -2.170 3.779
Li -4.171 -0.778 -0.140
O 2.228 -2.114 2.311
Al 0.917 -1.295 1.616
O -0.819 0.751 -1.146
O -3.069 -0.736 -1.598

Neighbours:
Al: 4 with 4 O
Li: 4 with 2 O
O: 4 with 2 Al and 1 Li, 2 with 1 Al and 2 Li, 1 with 2 Al, 1 with 4 Al

Isomer C (Å):
O (0.92, -0.27, 1.88); O (0.88, -0.01, -0.99); O (-1.25, -0.16, 0.60); Li (0.52, 3.60, -1.35); Al (-0.36, -1.50, 1.41); Li (1.21, -1.60, 3.16); O (0.65, 2.63, -2.81); O (-0.47, -2.42, -0.17); Al (0.40, 0.76, 0.58); Li (-0.24, -3.82, 1.05); O (-1.38, 0.28, -2.06); Li (-1.97, 1.26, -0.44); O (-0.17, 2.20, -0.21); Al (0.09, 1.33, -1.97); O (-0.09, -2.73, 2.52); Al (-0.69, -0.93, -1.03)

Neighbours:
Al: 4 with 4 O
Li: 3 with 2 O, 1 with 3 O
O: 3 with 2 Al and 1 Li, 1 with 3 Al, 1 with 3 Al and 1 Li, 1 with 1 Al and 1 Li, 1 with 2 Al and 2 Li, 1 with 1 Al and 2 Li


(LiI)5 clusters (±0.05 eV)

isomer  shape    neighbours per atom  relative energy (eV)
A       compact  3.0                  0.0
B       compact  2.8                  0.0
C       compact  3.2                  0.2
D       compact  2.8                  0.6
E       long     2.6                  0.6
F       long     2.4                  0.7

Isomer A (Å):
10
Li5I5
Li     -0.922      4.417      3.928
I      -2.684      1.039      6.625
Li     -2.426      0.724      3.936
I      -1.774      2.646      2.121
Li     -1.498      3.432      6.680
I      -2.150      5.732      5.753
Li     -0.177      0.406      5.986
I      -0.293     -1.007      3.746
Li      0.414      1.454      3.059
I       1.013      2.799      5.367

Neighbours:
I: 3 with 3 Li, 1 with 2 Li, 1 with 4 Li
Li: 5 with 3 I

Isomer B (Å):
Li (1.12, 1.72, -1.04); Li (0.56, -0.69, 2.08); I (2.62, 0.63, -2.88); I (-1.98, -0.12, 2.78); I (1.74, 1.67, 1.61); Li (-0.92, 1.99, 1.52); Li (-1.85, -0.63, 0.14); I (-1.59, 1.75, -1.07); I (0.19, -2.45, 0.02); Li (1.74, -1.49, -1.83)

Neighbours:
I: 4 with 3 Li, 1 with 2 Li
Li: 4 with 3 I, 1 with 2 I

Isomer C (Å):
Li 0.258 -1.893 -0.794
Li 1.060 0.781 0.830
I -1.266 0.127 -1.343
I 1.914 2.865 -1.008
I 0.637 -1.929 1.797
Li 3.092 -1.647 0.938
Li 3.825 1.107 -0.678
I 2.814 -1.260 -1.850
I 3.945 0.624 1.873
Li 0.988 0.848 -2.395

Neighbours:
I: 4 with 3 Li, 1 with 4 Li
Li: 4 with 3 I, 1 with 4 I